Calculated molecules in contact (gas phase, best geometry found, against the relaxed molecules far apart, ±0.1 kcal/mol):

{"pair": "C1CCOC1 with N#Cc1ccccc1", "energy_gained_on_contact_kcal_per_mol": 4.3}
{"pair": "C=C[C@@H](C)N with C1CCOC1", "energy_gained_on_contact_kcal_per_mol": 5.2}
{"pair": "C=C(C)[SiH2]OC with Br", "energy_gained_on_contact_kcal_per_mol": 6.1}
{"pair": "CO[SiH2]F with Oc1ccccc1", "energy_gained_on_contact_kcal_per_mol": 6.4}
{"pair": "CS(C)(=O)=O with O=S=O", "energy_gained_on_contact_kcal_per_mol": 7.3}
{"pair": "N/C=C/O with Cl", "energy_gained_on_contact_kcal_per_mol": 8.0}

18
C=C(C)[SiH2]OC and Br, energy gained on contact 6.1 kcal/mol
C 1.374 1.961 -0.424
C 0.876 0.736 -0.638
C 0.159 0.384 -1.914
Si 1.068 -0.556 0.678
O -0.416 -1.109 1.159
C -1.376 -0.209 1.708
H 1.290 2.747 -1.168
H 1.885 2.215 0.496
H 0.106 1.239 -2.587
H -0.856 0.038 -1.713
H 0.665 -0.432 -2.432
H 1.752 -1.760 0.181
H 1.779 0.044 1.826
H -1.553 0.630 1.034
H -2.304 -0.757 1.847
H -1.034 0.169 2.671
Br -2.113 -3.053 -0.818
H -1.304 -2.289 0.093